Computed tautomeric equilibria (gas phase, 298.15 K, ±1.9 kJ/mol):

tautomer A               tautomer B               ΔH (A to B) (kJ/mol)  ΔG (A to B) (kJ/mol)  B at equilibrium (%)
N#CC=C(O)OCS             N#CCC(=O)OCS             -71.7                 -72.5                 >99
N#CC=C(O)OC=[N+]([O-])O  N#CCC(=O)OC[N+](=O)[O-]  -136.9                -136.9                >99
N#CC=C(O)OC[N+](=O)[O-]  N#CCC(=O)OC[N+](=O)[O-]  -76.8                 -79.0                 >99
N#CCC(=O)OC=[N+]([O-])O  N#CCC(=O)OC[N+](=O)[O-]  -70.7                 -68.1                 >99
N#CCC=C(O)OCCO           N#CCCC(=O)OCCO           -107.4                -105.5                >99
N#CCCOC(O)=CCF           N#CCCOC(=O)CCF           -104.2                -102.6                >99
N#CCCOC(O)=CCO           N#CCCOC(=O)CCO           -108.4                -107.1                >99
N#CCOC(O)=CBr            N#CCOC(=O)CBr            -95.3                 -96.5                 >99
N#CC=C(O)OCC#N           N#CCOC(=O)CC#N           -71.1                 -72.5                 >99
N#CCOC(O)=CC(=O)OO       N#CCOC(=O)CC(=O)OO       -39.1                 -43.7                 >99
N#CCOC(=O)C=C(O)OO       N#CCOC(=O)CC(=O)OO       -50.3                 -51.7                 >99